**Calculated geometry (isolated molecules, Å, at the energy minimum)**

28
C12H14N2
C 0.8353 -0.6930 1.0198
C 1.3852 0.5779 -2.1397
H -0.8621 -0.3740 -1.4006
C -2.8207 0.3526 0.2124
H 2.8993 -0.6213 -1.2844
H -2.6301 -1.4199 -1.0454
H -4.6857 -2.4832 -0.3771
C 2.4586 -0.2080 -2.1809
C -1.6813 0.9842 -0.1291
C 1.2737 0.4558 0.3734
H 2.9254 -0.4502 -3.1244
C -3.2599 -0.9230 -0.3146
N -0.7585 0.5758 -1.0796
C 0.6289 0.9722 -0.8963
C 2.9580 0.6221 2.0741
H -1.4358 1.9321 0.3334
H -0.0205 -1.2469 0.6604
C -4.4012 -1.5297 0.0414
H 3.8043 1.1311 2.5173
C 1.5007 -1.1179 2.1658
H 0.9642 0.9728 -3.0570
H 2.7430 2.0294 0.4689
C 2.3612 1.1261 0.9271
H 1.1710 -2.0096 2.6835
H -5.0722 -1.0764 0.7588
N 2.5481 -0.4864 2.6981
H 0.6323 2.0666 -0.8393
H -3.4611 0.8407 0.9341
SMILES: C=C/C=C\N[C@H](C=C)c1ccncc1